Calculated geometry of CN(c1cscn1)[C@@]1(S(N)(=O)=O)CCCCC[C@H]1NO, C11H20N4O3S2 (gas phase, Å, at the energy minimum):

40
C11H20N4O3S2
C 1.6537 1.6017 -0.0170
N 1.3562 0.2214 -0.4072
C 2.4342 -0.6492 -0.1051
C 3.0735 -0.7747 1.0962
S 4.3499 -1.8984 0.9635
C 3.9557 -2.1242 -0.6887
N 2.9579 -1.4120 -1.1224
C -0.0160 -0.2384 -0.0865
S -0.2478 -1.9287 -0.8268
N 0.3136 -1.8902 -2.3416
O -1.6580 -2.1513 -0.8999
O 0.5821 -2.8212 -0.0807
C -0.2277 -0.4044 1.4264
C -1.6583 -0.6254 1.9342
C -2.4143 0.6697 2.2081
C -2.7698 1.4744 0.9659
C -1.5817 1.8594 0.0860
C -1.0509 0.7007 -0.7759
N -0.5540 1.2070 -2.0717
O -1.2041 0.4748 -3.1356
H 2.6705 1.8201 -0.3335
H 1.5830 1.7843 1.0605
H 0.9843 2.2887 -0.5289
H 2.8480 -0.2827 2.0262
H 4.5133 -2.8097 -1.3062
H -0.2411 -1.2989 -2.9515
H 1.3177 -1.7264 -2.3661
H 0.4003 -1.2394 1.7344
H 0.1733 0.4894 1.9119
H -2.2165 -1.2552 1.2412
H -1.5884 -1.1850 2.8680
H -3.3335 0.4371 2.7491
H -1.8112 1.2933 2.8765
H -3.2792 2.3883 1.2777
H -3.4856 0.9101 0.3612
H -0.8016 2.3116 0.7003
H -1.9005 2.6238 -0.6228
H -1.9142 0.0812 -1.0132
H 0.4146 0.9109 -2.1602
H -1.6276 1.1673 -3.6457

Rotational constants (GHz): 0.472, 0.237, 0.219